Geometry and vibrations, calculated (isolated molecules, Å, at the energy minimum)

**C#C[C@H]1CCC=C1c1ccc(OC)cc1, C14H14O**

Frequencies (harmonic, cm-1): 34, 52, 83, 109, 114, 148, 195, 243, 251, 265, 288, 332, 381, 419, 436, 477, 504, 534, 610, 633, 640, 648, 658, 684, 732, 803, 813, 824, 837, 850, 871, 913, 945, 952, 977, 996, 1012, 1031, 1067, 1076, 1085, 1133, 1180, 1183, 1203, 1206, 1214, 1256, 1278, 1294, 1314, 1322, 1334, 1344, 1354, 1362, 1453, 1480, 1487, 1503, 1506, 1518, 1555, 1621, 1659, 1676, 2164, 3022, 3027, 3050, 3065, 3085, 3090, 3127, 3159, 3186, 3192, 3198, 3206, 3220, 3463
Zero-point energy: 150.4 kcal/mol
Entropy at 298.15 K (vibrations below 60 cm^-1 counted as 60): 484.9 J/(mol K)
Rotational constants (GHz): 1.423, 0.312, 0.269

29
C14H14O
C 3.5394 1.0114 -0.2941
C -2.4633 0.5452 -1.4977
H 3.7368 -1.4149 2.0855
C -0.3905 -0.0621 0.3053
H 0.8250 -0.2170 -1.4569
H -1.9109 0.1614 1.8161
C -0.1663 -0.0283 -1.0686
C -3.3036 0.9025 -3.6759
C -1.6932 0.2040 0.7580
H -3.7143 0.7038 0.2286
H -0.1021 0.2473 3.1401
H 2.6130 0.2718 3.4343
H -4.2540 1.1706 -4.1247
C -2.7119 0.5039 -0.1220
C 2.8586 0.1346 0.1778
H -0.9645 0.2947 -3.0275
C 2.0372 -0.9209 0.7801
C 2.6503 -1.4553 2.0925
C 0.6916 -0.3728 1.2435
C 2.0071 -0.6073 3.1977
H -2.5565 1.6572 -3.9269
H -2.9807 -0.0674 -4.0580
O -3.5305 0.8525 -2.2812
C -1.1863 0.2738 -1.9719
H 2.3424 -2.4937 2.2132
C 0.7049 -0.1942 2.5727
H 1.8762 -1.1660 4.1241
H 4.1334 1.7857 -0.7116
H 1.9128 -1.7207 0.0476

**C#C[C@H]1CCC=C1c1ccc([N+](=O)[O-])cc1, C13H11NO2**

Frequencies (harmonic, cm-1): 30, 52, 59, 84, 111, 138, 177, 239, 249, 262, 296, 380, 401, 417, 462, 503, 524, 534, 630, 648, 651, 655, 682, 701, 716, 765, 818, 841, 847, 856, 872, 881, 916, 946, 986, 996, 996, 1014, 1033, 1067, 1077, 1127, 1135, 1181, 1206, 1209, 1260, 1286, 1314, 1320, 1326, 1346, 1355, 1362, 1385, 1441, 1486, 1502, 1537, 1579, 1644, 1649, 1672, 2167, 3032, 3053, 3069, 3091, 3132, 3195, 3202, 3205, 3234, 3235, 3461
Zero-point energy: 131.4 kcal/mol
Entropy at 298.15 K (vibrations below 60 cm^-1 counted as 60): 491.4 J/(mol K)
Rotational constants (GHz): 1.370, 0.260, 0.228

27
C13H11NO2
H -1.9217 2.5737 -2.7825
H 1.3857 -1.3469 -0.1718
H -2.2227 1.6490 -0.3475
H -2.3843 0.8887 -2.9590
C -0.0833 0.3342 2.9853
C 0.9808 -0.8651 0.7062
C 0.0349 0.1567 0.5681
O 2.1088 -2.0329 4.4652
C -1.4855 1.3184 -1.0656
H -0.2227 0.8010 -4.0734
C 1.3913 -1.2958 1.9606
C 0.0938 -1.1758 -2.4044
C -0.4807 0.7527 1.7278
C -0.1389 -2.3175 -2.7149
N 1.2754 -1.1403 4.4088
H -0.4721 0.7872 3.8835
O 0.7702 -0.5969 5.3809
H 2.1143 -2.0872 2.0780
C 0.3541 0.2195 -2.0341
C -0.3949 0.5999 -0.7618
H 1.4316 0.3509 -1.9192
C -1.6235 1.5540 -2.5418
H -1.1894 1.5640 1.6433
C 0.8492 -0.6899 3.0807
C -0.2229 1.2121 -3.0672
H 0.3939 2.1101 -3.0594
H -0.3414 -3.3240 -2.9857

**C#C[C@H]1CCC=C1c1cccs1, C11H10S**

Frequencies (harmonic, cm-1): 37, 68, 106, 127, 159, 232, 261, 307, 368, 411, 481, 515, 577, 629, 643, 649, 665, 684, 707, 760, 808, 824, 840, 846, 872, 900, 915, 943, 978, 1003, 1063, 1072, 1076, 1100, 1180, 1199, 1244, 1267, 1285, 1308, 1323, 1354, 1362, 1386, 1477, 1487, 1503, 1561, 1677, 2166, 3030, 3051, 3068, 3087, 3130, 3190, 3213, 3227, 3254, 3463
Zero-point energy: 108.8 kcal/mol
Entropy at 298.15 K (vibrations below 60 cm^-1 counted as 60): 431.7 J/(mol K)
Rotational constants (GHz): 1.520, 0.595, 0.466

22
C11H10S
H 0.1913 -3.8715 1.2399
C -0.6351 0.9691 0.6762
H -1.4335 0.8465 -2.0681
S -1.8912 2.1453 0.5475
H 2.2703 -0.0404 -2.0810
H 1.9875 -1.7831 -2.0213
C -1.9067 2.4116 2.2395
H -0.8359 1.6510 3.9500
C 0.7540 -1.8982 0.2753
H 0.5043 0.1069 2.2933
C -0.2564 0.8088 1.9864
H -0.2709 -1.4965 -2.8673
C -0.9866 1.6345 2.8819
C 0.4556 -2.9497 0.7849
C -0.5521 0.3081 -1.7465
C 0.2608 -0.5639 -2.6596
H 0.4707 -0.0938 -3.6200
C 1.1122 -0.6301 -0.3671
H 1.9068 -0.1626 0.2173
H -2.5858 3.1297 2.6665
C -0.0964 0.2885 -0.4857
C 1.5372 -0.8101 -1.8421